Conformers (calculated, gas phase, atoms numbered as in the SMILES, hydrogens last, from a machine-learned potential, ±0.004 eV)

**C#C[C@@]1(S)CS[C@](S)(B(O)O)[C@H](F)C1**

conformer: shape | relative energy (eV)
1: C2-C3-S4-H16 -177°; S6-C7-S8-H19 37°; S6-C7-B9-O10 90°; C7-B9-O10-H20 1°; C7-B9-O11-H21 177°; C2 on C3 axial; S4 on C3 equatorial; S8 on C7 equatorial; B9 on C7 axial; F13 on C12 equatorial | 0.000
2: C2-C3-S4-H16 -55°; S6-C7-S8-H19 37°; S6-C7-B9-O10 90°; C7-B9-O10-H20 1°; C7-B9-O11-H21 177°; C2 on C3 axial; S4 on C3 equatorial; S8 on C7 equatorial; B9 on C7 axial; F13 on C12 equatorial | 0.025
3: C2-C3-S4-H16 -51°; S6-C7-S8-H19 -61°; S6-C7-B9-O10 22°; C7-B9-O10-H20 176°; C7-B9-O11-H21 -2°; C2 on C3 axial; S4 on C3 equatorial; S8 on C7 equatorial; B9 on C7 axial; F13 on C12 equatorial | 0.027
4: C2-C3-S4-H16 178°; S6-C7-S8-H19 -53°; S6-C7-B9-O10 30°; C7-B9-O10-H20 178°; C7-B9-O11-H21 -176°; C2 on C3 equatorial; S4 on C3 axial; S8 on C7 axial; B9 on C7 equatorial; F13 on C12 axial | 0.214
5: C2-C3-S4-H16 -179°; S6-C7-S8-H19 172°; S6-C7-B9-O10 12°; C7-B9-O10-H20 174°; C7-B9-O11-H21 -176°; C2 on C3 axial; S4 on C3 equatorial; S8 on C7 equatorial; B9 on C7 axial; F13 on C12 equatorial | 0.310

**C#C[C@@]1(SC)[C@@H](C(F)F)OCN1C(=O)CC(C)=O**

1: C2-C3-S4-C5 -175°; C3-C6-C7-F8 -177°; C11-N12-C13-O14 -5°; N12-C13-C15-C16 87°; C13-C15-C16-C17 -173° | 0.000
2: C2-C3-S4-C5 -167°; C3-C6-C7-F8 -61°; C11-N12-C13-O14 -9°; N12-C13-C15-C16 -90°; C13-C15-C16-C17 177° | 0.092
3: C2-C3-S4-C5 -163°; C3-C6-C7-F8 -162°; C11-N12-C13-O14 -7°; N12-C13-C15-C16 123°; C13-C15-C16-C17 92° | 0.110
4: C2-C3-S4-C5 47°; C3-C6-C7-F8 -61°; C11-N12-C13-O14 -5°; N12-C13-C15-C16 -126°; C13-C15-C16-C17 35° | 0.112
5: C2-C3-S4-C5 -169°; C3-C6-C7-F8 -60°; C11-N12-C13-O14 -6°; N12-C13-C15-C16 105°; C13-C15-C16-C17 42° | 0.122

**C#C[C@@]1(SC)CC[C@@H](C(C)(C)CNC(C)=O)N[C@@H]2CCS[C@H]21**

1: C2-C3-S4-C5 -27°; C7-C8-C9-C10 61°; C8-C9-C12-N13 66°; C9-C12-N13-C14 -101°; C12-N13-C14-C15 -180°; hydrogen bond N17-H···O16 2.00 Å | 0.000
2: C2-C3-S4-C5 58°; C7-C8-C9-C10 173°; C8-C9-C12-N13 58°; C9-C12-N13-C14 162°; C12-N13-C14-C15 -180°; hydrogen bond N13-H···N17 2.06 Å | 0.112
3: C2-C3-S4-C5 51°; C7-C8-C9-C10 70°; C8-C9-C12-N13 59°; C9-C12-N13-C14 99°; C12-N13-C14-C15 177° | 0.142
4: C2-C3-S4-C5 50°; C7-C8-C9-C10 -48°; C8-C9-C12-N13 -177°; C9-C12-N13-C14 103°; C12-N13-C14-C15 177° | 0.166
5: C2-C3-S4-C5 -28°; C7-C8-C9-C10 175°; C8-C9-C12-N13 177°; C9-C12-N13-C14 100°; C12-N13-C14-C15 179° | 0.170

**C#C[C@@]1(SC)CC[C@H](C(C)(C)CNC(C)=O)N[C@@H]2CCS[C@@H]21**

1: C2-C3-S4-C5 -64°; C7-C8-C9-C10 169°; C8-C9-C12-N13 -173°; C9-C12-N13-C14 99°; C12-N13-C14-C15 176° | 0.000
2: C2-C3-S4-C5 53°; C7-C8-C9-C10 175°; C8-C9-C12-N13 -59°; C9-C12-N13-C14 -110°; C12-N13-C14-C15 179° | 0.000
3: C2-C3-S4-C5 61°; C7-C8-C9-C10 173°; C8-C9-C12-N13 179°; C9-C12-N13-C14 104°; C12-N13-C14-C15 -178° | 0.097
4: C2-C3-S4-C5 51°; C7-C8-C9-C10 -68°; C8-C9-C12-N13 49°; C9-C12-N13-C14 103°; C12-N13-C14-C15 11° | 0.104
5: C2-C3-S4-C5 -63°; C7-C8-C9-C10 157°; C8-C9-C12-N13 47°; C9-C12-N13-C14 102°; C12-N13-C14-C15 12° | 0.142

**C#C[C@@]1(SC)CCCc2c(N(C)C)cccc21**

1: C2-C3-S4-C5 -170°; C9-C10-N11-C12 157° | 0.000
2: C2-C3-S4-C5 59°; C9-C10-N11-C12 -75° | 0.000
3: C2-C3-S4-C5 56°; C9-C10-N11-C12 149° | 0.006
4: C2-C3-S4-C5 -58°; C9-C10-N11-C12 -83° | 0.017
5: C2-C3-S4-C5 -63°; C9-C10-N11-C12 157° | 0.028

**C#C[C@@]1(S[C@@H]2CCCCCSC2)CCCCNC1**

1: C2-C3-S4-C5 57°; C3-S4-C5-C6 -141° | 0.000
2: C2-C3-S4-C5 -54°; C3-S4-C5-C6 -115° | 0.008
3: C2-C3-S4-C5 49°; C3-S4-C5-C6 -107° | 0.025
4: C2-C3-S4-C5 -57°; C3-S4-C5-C6 -104° | 0.057
5: C2-C3-S4-C5 -51°; C3-S4-C5-C6 -146° | 0.083